## Geometry (calculated, gas phase, Å, at the energy minimum)

### CC(C)(C)[C@@H](O)Cc1cnnc2c[nH]nc12, C11H16N4O

32
C11H16N4O
C 0.208 -1.727 0.145
H 0.281 -0.330 1.751
H -2.651 1.094 -1.078
C 3.151 -2.994 -1.409
C 1.827 -3.130 -0.989
C -0.579 -2.841 -0.032
N 3.501 -1.752 -1.048
H -0.917 2.894 -1.537
C -1.143 2.199 1.837
C -1.203 1.861 0.349
N -0.215 -4.023 -0.631
H -1.672 3.873 -0.275
N 2.545 -1.041 -0.422
N 0.980 -4.185 -1.109
H 4.393 -1.316 -1.197
H -1.437 1.351 2.457
H -2.912 0.503 0.567
O 1.124 1.377 0.160
C -0.155 0.793 -0.011
H -3.329 2.157 0.154
C -0.909 3.118 -0.468
H -1.601 -2.845 0.323
H -1.323 -0.663 1.113
H 1.796 0.717 -0.057
H -0.135 2.501 2.119
C 1.505 -1.891 -0.384
H -0.308 0.536 -1.068
C -0.285 -0.491 0.831
H 0.065 3.530 -0.216
H 3.824 -3.663 -1.914
C -2.600 1.365 -0.022
H -1.824 3.022 2.059

Rotational constants (GHz): 1.064, 0.321, 0.267

### O=C(CC(F)F)Nc1ccncc1, C8H8F2N2O

21
C8H8F2N2O
C -0.388 0.594 -2.549
H -1.089 1.396 -2.322
H 0.406 0.984 -3.183
C 1.207 -0.803 1.444
C 0.258 -0.017 -1.321
N 0.963 -0.403 3.816
C -1.124 -0.476 -3.314
F -2.194 -0.895 -2.587
H 2.239 -1.803 3.025
N -0.141 0.532 -0.134
O 1.060 -0.922 -1.428
C -0.319 0.863 2.227
H -0.507 -1.342 -3.543
F -1.605 0.041 -4.472
C 0.061 0.536 3.518
H -0.841 1.250 -0.188
H -0.384 1.055 4.357
C 1.509 -1.043 2.780
C 0.264 0.180 1.160
H 1.686 -1.361 0.659
H -1.059 1.634 2.057

Rotational constants (GHz): 2.453, 0.327, 0.310

### CC(C)CC(=O)c1cccc(N)c1, C11H15NO

28
C11H15NO
H 0.651 0.310 1.622
H -1.895 1.965 1.602
N -0.010 -2.314 -4.171
H -0.957 -2.625 -4.036
C -0.267 -1.050 -2.122
H 2.119 0.243 -0.076
C -1.729 0.262 2.880
C 1.674 -0.286 -0.904
C -0.652 0.277 -0.071
C -0.068 0.978 1.138
C 2.488 -0.900 -1.850
H -2.484 0.600 3.589
H 0.344 1.929 3.683
C -0.470 2.413 3.139
C 1.935 -1.587 -2.920
H -2.201 -0.428 2.185
H -1.200 2.755 3.872
H 0.565 -3.039 -4.566
H -1.345 -1.086 -2.210
H 0.515 1.827 0.766
H -0.964 -0.279 3.443
H 3.563 -0.846 -1.752
H -0.062 3.288 2.634
C 0.288 -0.362 -1.045
C -1.106 1.445 2.149
H 2.577 -2.061 -3.651
O -1.852 0.243 -0.263
C 0.546 -1.672 -3.065

Rotational constants (GHz): 1.988, 0.368, 0.325

### CSCC(=O)CCN, C5H11NOS

19
C5H11NOS
H 0.676 -2.474 -1.148
H 0.058 2.125 -1.301
O -0.891 -0.844 -0.528
H 2.796 -1.359 0.502
C -0.682 1.499 -0.804
H 1.157 -1.709 1.048
C 1.754 -1.392 0.186
H 1.878 0.318 -1.110
N 1.653 -2.299 -0.955
C -0.145 0.114 -0.532
H -2.714 1.697 2.299
H -1.588 1.440 -1.402
H 1.550 0.733 0.566
C -2.434 1.319 1.319
C 1.327 0.006 -0.218
H -2.165 0.269 1.397
S -1.033 2.312 0.776
H 2.073 -3.190 -0.729
H -3.271 1.435 0.635

Rotational constants (GHz): 3.718, 0.834, 0.789

### C[Si](C)(C)c1ccc(F)o1, C7H11FOSi

21
C7H11FOSi
H -1.858 -3.603 -1.217
C 1.923 -0.151 1.241
Si 0.518 0.679 0.339
C -1.585 -2.581 -1.040
H -1.364 2.144 0.975
H 0.296 -2.618 0.191
H -0.891 1.116 2.328
H 1.758 2.560 -0.679
O -1.667 -0.338 -1.095
C -2.239 -1.481 -1.468
F -3.331 -1.343 -2.183
H 2.515 -0.773 0.569
C -0.469 -2.050 -0.311
C -0.510 1.713 1.499
H 0.077 2.534 1.914
H 1.754 1.158 -1.753
H 2.588 0.597 1.673
H 1.556 -0.780 2.052
C 1.147 1.739 -1.059
C -0.536 -0.690 -0.356
H 0.317 2.170 -1.619

Rotational constants (GHz): 2.092, 0.667, 0.601

### O=C1C=CC=C[C@@H]1c1ccccc1, C12H10O

23
C12H10O
H 1.195 0.856 0.843
C -0.813 1.797 -0.630
C -1.197 -1.537 0.923
H 1.596 0.039 -3.208
H 0.707 -2.391 3.594
O -0.427 -1.383 -2.376
C -0.156 -0.279 -1.947
C -0.497 -0.415 0.487
C 0.936 0.528 -2.506
H -2.074 -1.862 0.379
C 0.644 -0.013 1.178
C 0.116 2.498 -1.294
C -0.768 -2.244 2.040
C 1.038 1.838 -2.210
H 0.203 3.566 -1.154
H -1.322 -3.111 2.372
C 0.371 -1.839 2.727
H 1.966 -0.405 2.819
C -0.943 0.312 -0.775
H -1.481 2.285 0.068
H -1.987 0.048 -0.950
C 1.077 -0.723 2.292
H 1.815 2.433 -2.671

Rotational constants (GHz): 1.588, 0.600, 0.525